## Computed bond lengths and angles of OCCn1ccc(NCc2nc[nH]n2)c1 (gas phase, atoms numbered as in the SMILES, hydrogens last)

| bond | length (Å) |
| --- | --- |
| O1-C2 | 1.412 |
| C2-C3 | 1.523 |
| C3-N4 | 1.446 |
| N4:C5 | 1.364 |
| C5:C6 | 1.376 |
| C6:C7 | 1.421 |
| C7-N8 | 1.407 |
| N8-C9 | 1.461 |
| C9-C10 | 1.496 |
| C10:N11 | 1.364 |
| N11:C12 | 1.317 |
| C12:N13 | 1.341 |
| N13:N14 | 1.352 |
| C7:C15 | 1.377 |
| C15:N4 | 1.380 |
| N14:C10 | 1.324 |

| angle | value (degrees) |
| --- | --- |
| O1-C2-C3 | 113.5 |
| C2-C3-N4 | 112.0 |
| C3-N4-C5 | 124.7 |
| C3-N4-C15 | 123.3 |
| C5-N4-C15 | 108.9 |
| N4-C5-C6 | 108.7 |
| C5-C6-C7 | 107.0 |
| C6-C7-N8 | 126.3 |
| C6-C7-C15 | 107.2 |
| N8-C7-C15 | 126.5 |
| C7-N8-C9 | 114.5 |
| N8-C9-C10 | 112.9 |
| C9-C10-N11 | 122.5 |
| C9-C10-N14 | 123.1 |